Relaxed molecules, computed positions (Å). Atoms in the order of the SMILES, hydrogens last

## O=CN(C[SiH3])C[N+](=O)[O-]

Bonds of each atom but hydrogen, with their lengths:
O1: C2 1.21
C2: O1 1.21, N3 1.37, H10 1.10
N3: C2 1.37, C4 1.46, C6 1.40
C4: N3 1.46, Si5 1.90, H11 1.09, H12 1.08
Si5: C4 1.90, H13 1.47, H14 1.47, H15 1.48
C6: N3 1.40, N7 1.53, H16 1.09, H17 1.09
N7: C6 1.53, O8 1.22, O9 1.22
O8: N7 1.22
O9: N7 1.22

Angles: O1–C2–N3 124°, C2–N3–C4 119°, C2–N3–C6 120°, C4–N3–C6 120°, N3–C4–Si5 116°, N3–C6–N7 113°, C6–N7–O8 116°, C6–N7–O9 118°, O8–N7–O9 126°

17
O=CN(C[SiH3])C[N+](=O)[O-]
O -2.34 1.26 -0.51
C -1.87 0.50 0.31
N -0.53 0.42 0.60
C 0.41 1.23 -0.17
Si 0.99 0.49 -1.82
C -0.06 -0.58 1.46
N 0.33 -1.87 0.73
O 1.07 -2.62 1.34
O -0.16 -2.07 -0.37
H -2.48 -0.19 0.92
H -0.10 2.17 -0.39
H 1.26 1.46 0.46
H -0.16 0.03 -2.61
H 1.93 -0.61 -1.58
H 1.70 1.58 -2.52
H -0.83 -0.90 2.16
H 0.84 -0.29 2.00

## O=C[C@@H](CF)Cc1ccco1

Bonds of each atom but hydrogen, with their lengths:
O1: C2 1.21
C2: O1 1.21, C3 1.51, H12 1.11
C3: C2 1.51, C4 1.52, C6 1.54, H13 1.10
C4: C3 1.52, F5 1.39, H14 1.08, H15 1.09
F5: C4 1.39
C6: C3 1.54, C7 1.48, H16 1.08, H17 1.09
C7: C6 1.48, C8 1.36, O11 1.36
C8: C7 1.36, C9 1.43, H18 1.08
C9: C8 1.43, C10 1.36, H19 1.07
C10: C9 1.36, O11 1.36, H20 1.07
O11: C7 1.36, C10 1.36

Angles: O1–C2–C3 124°, C2–C3–C4 110°, C2–C3–C6 112°, C4–C3–C6 113°, C3–C4–F5 108°, C3–C6–C7 113°, C6–C7–C8 134°, C6–C7–O11 117°, C8–C7–O11 110°, C7–C8–C9 107°, C8–C9–C10 106°, C9–C10–O11 110°, C7–O11–C10 107°

20
O=C[C@@H](CF)Cc1ccco1
O -1.68 0.71 2.21
C -1.33 1.29 1.21
C 0.11 1.47 0.80
C 1.02 0.69 1.73
F 2.34 0.96 1.38
C 0.33 1.12 -0.68
C 0.05 -0.30 -0.99
C 0.83 -1.36 -1.33
C -0.04 -2.49 -1.47
C -1.29 -2.03 -1.20
O -1.25 -0.70 -0.90
H -2.07 1.74 0.52
H 0.33 2.54 0.92
H 0.88 0.98 2.76
H 0.86 -0.38 1.62
H 1.36 1.34 -0.94
H -0.31 1.76 -1.29
H 1.90 -1.34 -1.46
H 0.22 -3.50 -1.73
H -2.26 -2.49 -1.17

## O=C1NC(=O)[C@@H](Oc2ccccc2)[C@@H]1[C@H]1CO1

Bonds of each atom but hydrogen, with their lengths:
O1: C2 1.20
C2: O1 1.20, N3 1.38, C14 1.52
N3: C2 1.38, C4 1.38, H18 1.00
C4: N3 1.38, O5 1.20, C6 1.54
O5: C4 1.20
C6: C4 1.54, O7 1.41, C14 1.53, H19 1.09
O7: C6 1.41, C8 1.38
C8: O7 1.38, C9 1.39, C13 1.39
C9: C8 1.39, C10 1.40, H20 1.08
C10: C9 1.40, C11 1.39, H21 1.09
C11: C10 1.39, C12 1.39, H22 1.08
C12: C11 1.39, C13 1.39, H23 1.08
C13: C8 1.39, C12 1.39, H24 1.08
C14: C2 1.52, C6 1.53, C15 1.50, H25 1.09
C15: C14 1.50, C16 1.46, O17 1.42, H26 1.08
C16: C15 1.46, O17 1.44, H27 1.08, H28 1.07
O17: C15 1.42, C16 1.44

Angles: O1–C2–N3 124°, O1–C2–C14 128°, N3–C2–C14 108°, C2–N3–C4 115°, N3–C4–O5 126°, N3–C4–C6 106°, O5–C4–C6 128°, C4–C6–O7 113°, C4–C6–C14 105°, O7–C6–C14 110°, C6–O7–C8 119°, O7–C8–C9 123°, O7–C8–C13 115°, C9–C8–C13 121°, C8–C9–C10 118°, C9–C10–C11 121°, C10–C11–C12 119°, C11–C12–C13 121°, C8–C13–C12 119°, C2–C14–C6 104°, C2–C14–C15 116°, C6–C14–C15 111°, C14–C15–C16 125°, C14–C15–O17 115°, C16–C15–O17 60°, C15–C16–O17 59°, C15–O17–C16 62°

28
O=C1NC(=O)[C@@H](Oc2ccccc2)[C@@H]1[C@H]1CO1
O -1.95 -1.31 -3.58
C -1.18 -1.16 -2.67
N -0.16 -2.04 -2.36
C 0.62 -1.67 -1.28
O 1.62 -2.22 -0.91
C -0.07 -0.45 -0.65
O 0.82 0.60 -0.36
C 1.37 0.67 0.90
C 1.50 -0.43 1.74
C 2.07 -0.24 3.00
C 2.51 1.01 3.41
C 2.38 2.09 2.55
C 1.81 1.93 1.29
C -1.09 0.01 -1.70
C -2.38 0.43 -1.06
C -3.71 0.12 -1.59
O -3.15 -0.63 -0.50
H 0.04 -2.85 -2.92
H -0.58 -0.79 0.25
H 1.22 -1.42 1.42
H 2.18 -1.10 3.66
H 2.95 1.14 4.39
H 2.73 3.07 2.85
H 1.70 2.76 0.61
H -0.65 0.84 -2.25
H -2.28 1.30 -0.42
H -3.79 -0.43 -2.52
H -4.53 0.76 -1.32